Bond dissociation enthalpies (computed, gas phase, 298.15 K, ±0.02 eV)

**SC1CCSO1**

bond: radicals formed, bond dissociation enthalpy (eV)
C-S: [SH] + [CH]1CCSO1, 3.096
S-H: [S]C1CCSO1 + [H], 3.788
C-H: SC1C[CH]SO1 + [H], 3.924
C-H: S[C]1CCSO1 + [H], 4.003
C-H: SC1[CH]CSO1 + [H], 4.214

**SC1CNCCCO1**

C-S: [SH] + [CH]1CNCCCO1, 3.197
S-H: [S]C1CNCCCO1 + [H], 3.775
C-H: SC1CN[CH]CCO1 + [H], 3.892
C-H: S[C]1CNCCCO1 + [H], 3.971
C-H: SC1[CH]NCCCO1 + [H], 4.003
C-H: SC1CNCC[CH]O1 + [H], 4.057
N-H: SC1C[N]CCCO1 + [H], 4.090
C-H: SC1CNC[CH]CO1 + [H], 4.221

**SC1Cc2n[nH]nc21**

C-S: [SH] + [CH]1Cc2n[nH]nc21, 3.006
S-H: [S]C1Cc2n[nH]nc21 + [H], 3.810
C-H: S[C]1Cc2n[nH]nc21 + [H], 3.887
C-H: SC1[CH]c2n[nH]nc21 + [H], 4.119
N-H: SC1CC2=N[N]N=C21 + [H], 4.638

**SCOc1c[nH]nn1**

C-O: [CH2]S + [O]c1c[nH]nn1, 2.642
C-S: [SH] + [CH2]Oc1c[nH]nn1, 3.241
S-H: [S]COc1c[nH]nn1 + [H], 3.819
N-H: SCOC1=C[N]N=N1 + [H], 4.169
C-H: S[CH]Oc1c[nH]nn1 + [H], 4.179
C-O: [O]CS + [c]1c[nH]nn1, 4.686
C-H: SCOc1[c][nH]nn1 + [H], 5.335